Bonds broken and formed, computed (gas phase, 298.15 K, bond dissociation enthalpies in kJ/mol, ±2 kJ/mol)

NCCCCCC(N)=O + Br -> NC(=O)CBr + CCCCN
Broken: C-C in NCCCCCC(N)=O 366.6, Br-H in Br 364.7
Formed: C-Br in NC(=O)CBr 277.2, C-H in CCCCN 424.5
ΔH = 731.3 - 701.7 = 29.6 kJ/mol

CC(=O)OC(N)(O)CS(C)(=O)=O + F -> CS(=O)(=O)CC(N)(O)F + CC(=O)O
Broken: C-O in CC(=O)OC(N)(O)CS(C)(=O)=O 374.1, F-H in F 570.3
Formed: C-F in CS(=O)(=O)CC(N)(O)F 488.2, O-H in CC(=O)O 457.3
ΔH = 944.4 - 945.5 = -1.1 kJ/mol